## Computed enthalpies of isomers (gas phase, 298.15 K)

### C5H8O5 (±0.02 eV)

isomer	enthalpy above the lowest of these (eV)
O=CCOC(=O)[C@H](O)CO	1.092
COC(=O)C(O)C(=O)OC	0.666
CC(=O)COC(=O)C(O)O	0.673
CC(=O)[C@H](O)C(=O)OCO	0.626
C[C@H](O)C(=O)OCC(=O)O	0.000

### C5H6Cl2 (±0.014 eV)

isomer	enthalpy above the lowest of these (eV)
ClC=C=CCCCl	0.346
ClCC1=C[C@H](Cl)C1	0.000

### C12H12N2O2 (±0.03 eV)

isomer	enthalpy above the lowest of these (eV)
Nc1ccc(/C(Cc2ccco2)=N/O)cc1	2.229
N#CC[C@H]1C(=O)OC[C@H]1c1ccc(N)cc1	0.000
N#C[C@H]1CC[C@@H](c2ccc([N+](=O)[O-])cc2)C1	2.977
N#Cc1ccc([C@H]2CC[C@@H]([N+](=O)[O-])C2)cc1	2.841
C=C[C@H](OC(=O)CCC#N)c1ccncc1	1.055
CO[C@](O)(CC#N)Cc1ccc(C#N)cc1	0.851
N#CC[C@H]1CC[C@@H]1c1ccc([N+](=O)[O-])cc1	3.705
CO[C@](O)(CCC#N)c1ccc(C#N)cc1	0.938
OC(O)(Cc1ccncc1)c1ccncc1	0.342
C=C[C@H](N)OC(=O)Cc1ccc(C#N)cc1	0.692
N#Cc1ccc([C@](O)(C#N)CCCO)cc1	0.933
N#CCC[C@H](O)[C@@H](O)c1ccc(C#N)cc1	0.696